## Computed dissociation curves of c1cnc[nH]1 and CC(C)=O (acetone), H···O (isolated molecules, molecules kept rigid in the shapes that they have in contact, zero with the same shapes far apart, ±0.004 eV)

distance (Å): interaction energy (eV)
1.53: -0.127
1.73: -0.298
1.93: -0.335
2.13: -0.316
2.33: -0.277
2.63: -0.215
2.93: -0.164
3.43: -0.105
3.93: -0.070
4.93: -0.036
5.93: -0.021
7.93: -0.009